Electron affinities of radicals (calculated, isolated molecules, 298.15 K, machine-learned potential, ±0.5 kcal/mol)

radical: anion | electron affinity (kcal/mol)
C#Cc1cscc1[O]: C#Cc1cscc1[O-] | 52.5
[C]#Cc1cscc1OC: [C-]#Cc1cscc1OC | 72.8
[C]#Cc1cscc1O: [C-]#Cc1cscc1O | 80.2